Enthalpies of isomers of C7H10F3NO, computed (gas phase, 298.15 K, ±0.2 kcal/mol)

isomer: enthalpy above the lowest of these (kcal/mol)
CC(C)[C@H]1NC(=O)[C@@H]1C(F)(F)F: 0.0
CC(C)[C@H]1NC(=O)[C@H]1C(F)(F)F: 3.0